Calculated positions (Å), relaxed molecules. Atoms in the order of the SMILES, hydrogens last

N#Cc1ccc([C@H]2CC[C@H](S)C2=O)cc1

Double bond: C12=O13
Triple bond: N1#C2
Aromatic bonds: C3:C4, C3:C15, C4:C5, C5:C6, C6:C14, C14:C15

C10 [C@H]: H23, S11, C12 anticlockwise seen from C9

26
N#Cc1ccc([C@H]2CC[C@H](S)C2=O)cc1
N -0.891 -4.620 -3.827
C -0.645 -3.782 -3.067
C -0.345 -2.740 -2.128
C -0.618 -2.920 -0.770
C -0.327 -1.910 0.130
C 0.233 -0.703 -0.303
C 0.524 0.376 0.702
C 1.197 1.663 0.228
C 0.907 2.658 1.358
C -0.556 2.381 1.690
S -1.037 2.890 3.352
C -0.716 0.881 1.455
O -1.653 0.219 1.814
C 0.506 -0.538 -1.661
C 0.221 -1.547 -2.572
H -1.053 -3.848 -0.431
H -0.545 -2.048 1.179
H 1.146 -0.053 1.498
H 2.260 1.538 0.037
H 0.727 2.018 -0.691
H 1.084 3.692 1.072
H 1.527 2.432 2.227
H -1.198 2.874 0.954
H -2.134 2.122 3.396
H 0.951 0.378 -2.021
H 0.436 -1.413 -3.622

CC#CCN(C)C(=O)CCF

Double bond: C7=O8
Triple bond: C2#C3

23
CC#CCN(C)C(=O)CCF
C -2.712 0.979 -2.563
C -2.151 0.492 -1.307
C -1.697 0.091 -0.264
C -1.108 -0.407 0.986
N 0.119 -1.156 0.781
C -0.040 -2.504 0.267
C 1.326 -0.538 0.617
O 2.314 -1.136 0.221
C 1.403 0.932 0.974
C 2.808 1.446 0.772
F 2.837 2.791 1.123
H -3.062 0.150 -3.175
H -1.965 1.531 -3.130
H -3.553 1.643 -2.373
H -1.817 -1.068 1.485
H -0.924 0.423 1.663
H 0.931 -2.985 0.249
H -0.715 -3.058 0.918
H -0.453 -2.491 -0.744
H 0.711 1.503 0.354
H 1.109 1.087 2.014
H 3.120 1.361 -0.266
H 3.522 0.918 1.399

C#CC[C@H]1O[C@@H]1c1ccccc1

Triple bond: C1#C2
Aromatic bonds: C7:C8, C7:C12, C8:C9, C9:C10, C10:C11, C11:C12

22
C#CC[C@H]1O[C@@H]1c1ccccc1
C 1.446 2.330 3.208
C 0.557 1.522 3.128
C -0.501 0.524 2.988
C -0.323 -0.292 1.734
O -1.468 -1.024 1.309
C -1.009 0.060 0.488
C -0.450 -0.291 -0.839
C -0.331 0.693 -1.818
C 0.227 0.389 -3.055
C 0.663 -0.904 -3.322
C 0.536 -1.891 -2.349
C -0.018 -1.587 -1.112
H 2.223 3.049 3.290
H -1.477 1.009 2.959
H -0.496 -0.142 3.854
H 0.614 -0.835 1.648
H -1.654 0.933 0.511
H -0.674 1.698 -1.611
H 0.317 1.159 -3.808
H 1.093 -1.143 -4.285
H 0.864 -2.900 -2.558
H -0.137 -2.353 -0.358